# Enthalpies of isomers (computed, gas phase, 298.15 K)

## C10H12FNO (±0.01 eV)

isomer                       relative enthalpy (eV)
Nc1ccc([C@@H](O)/C=C/CF)cc1  0.000
Nc1ccc([C@@H](O)/C=C\CF)cc1  0.094

## C6H6FN3O (±0.02 eV)

isomer                     relative enthalpy (eV)
O[C@@H]1c2cnnnc2C[C@@H]1F  2.880
CC(=O)Nc1ccnc(F)n1         0.000
CCC(=O)c1cnc(F)nn1         2.037
CC(=O)Nc1cc(F)cnn1         1.379
CC(=O)Nc1ccc(F)nn1         1.243
CC(=O)Nc1nccc(F)n1         0.105

## C5H8F4 (±0.018 eV)

isomer                relative enthalpy (eV)
FC(F)CCCC(F)F         0.485
CC(C)(CF)C(F)(F)F     0.206
FCCCCC(F)(F)F         0.277
CCC[C@@H](F)C(F)(F)F  0.346
CC(C)(F)CC(F)(F)F     0.000
C[C@@H](CF)CC(F)(F)F  0.255
C[C@@H](CCF)C(F)(F)F  0.241
C[C@@H](F)CCC(F)(F)F  0.059

## C12H20S2 (±0.01 eV)

isomer                                    relative enthalpy (eV)
C1CC[C@@H]2SC[C@@H]3CCSC[C@@H]3[C@H]2C1   0.000
C1CC[C@@H]2SC[C@@H]3CCSC[C@H]3[C@@H]2C1   0.012
C1CC[C@@H]2SC[C@@H]3CCSC[C@H]3[C@H]2C1    0.142
C1CC[C@@H]2SC[C@@H]3CCSC[C@@H]3[C@@H]2C1  0.224